**Enthalpies of homolysis, computed (gas phase, 298.15 K, from a machine-learned potential, ±2 kJ/mol)**

O=C(OCF)c1ccccc1:

bond  radicals formed                           enthalpy of homolysis (kJ/mol)
C-F   [CH2]OC(=O)c1ccccc1 + fluorine atom, [F]  479.5
C-H   O=C(OCF)c1[c]cccc1 + hydrogen atom, [H]   476.1
C-H   O=C(OCF)c1c[c]ccc1 + hydrogen atom, [H]   473.3
C-H   O=C(OCF)c1cc[c]cc1 + hydrogen atom, [H]   472.3
C-C   O=[C]OCF + phenyl radical, [c]1ccccc1     450.7
C-H   O=C(O[CH]F)c1ccccc1 + hydrogen atom, [H]  423.6
C-O   O=[C]c1ccccc1 + [O]CF                     396.6
C-O   [O]C(=O)c1ccccc1 + [CH2]F                 392.1

O=C(OCO)c1cccc(-c2ccccc2)c1:

bond  radicals formed                                          enthalpy of homolysis (kJ/mol)
C-C   O=C(OCO)c1c[c]ccc1 + phenyl radical, [c]1ccccc1          495.3
C-H   O=C(OCO)c1[c]ccc(-c2ccccc2)c1 + hydrogen atom, [H]       477.9
C-H   O=C(OCO)c1[c]c(-c2ccccc2)ccc1 + hydrogen atom, [H]       475.5
C-H   O=C(OCO)c1cccc(-c2cc[c]cc2)c1 + hydrogen atom, [H]       473.0
C-H   O=C(OCO)c1c[c]cc(-c2ccccc2)c1 + hydrogen atom, [H]       472.8
C-H   O=C(OCO)c1cccc(-c2c[c]ccc2)c1 + hydrogen atom, [H]       471.7
C-H   O=C(OCO)c1cccc(-c2[c]cccc2)c1 + hydrogen atom, [H]       471.5
C-H   O=C(OCO)c1cc[c]c(-c2ccccc2)c1 + hydrogen atom, [H]       471.3
C-C   O=[C]OCO + [c]1cccc(-c2ccccc2)c1                         455.1
O-H   [O]COC(=O)c1cccc(-c2ccccc2)c1 + hydrogen atom, [H]       450.1
C-O   [CH2]OC(=O)c1cccc(-c2ccccc2)c1 + hydroxyl radical, [OH]  420.4
C-O   O=[C]c1cccc(-c2ccccc2)c1 + [O]CO                         416.7
C-H   O=C(O[CH]O)c1cccc(-c2ccccc2)c1 + hydrogen atom, [H]      409.7
C-O   [O]C(=O)c1cccc(-c2ccccc2)c1 + [CH2]O                     389.2